Distorted molecules: calculated positions (Å) and forces (eV/Å, ±0.009); atoms in the order of the SMILES, hydrogens last

**OCCc1nccc(Cc2ccccc2)n1**

Energy above the relaxed shape: 2.086 eV

30
positions, forces
O 0.626 -2.772 -0.084 0.005 1.935 -0.902
C 1.491 -2.804 1.022 -0.446 -1.752 -0.044
C 0.857 -2.260 2.249 -1.054 0.652 1.303
C 0.597 -0.765 2.176 -1.220 0.074 0.186
N 0.090 -0.208 3.286 0.323 2.994 -0.370
C -0.103 1.210 3.188 0.440 -4.054 0.582
C 0.155 1.828 2.002 -1.813 5.135 1.040
C 0.511 1.147 0.870 0.564 -1.285 1.157
C 0.756 1.805 -0.407 1.683 0.645 -0.882
C -0.075 1.248 -1.471 -3.990 0.797 -1.303
C 0.112 0.154 -2.295 5.083 -0.900 2.634
C -0.725 -0.455 -3.130 -4.729 6.647 3.110
C -2.015 0.144 -3.202 0.469 -0.903 -1.998
C -2.336 1.307 -2.545 2.137 -0.902 1.089
C -1.342 1.797 -1.635 -2.438 2.495 0.367
N 0.728 -0.159 0.971 0.575 -0.594 0.094
H 0.571 -1.803 -0.314 -0.138 -1.390 0.284
H 2.467 -2.364 0.828 0.065 0.123 -0.082
H 1.592 -3.878 1.204 0.572 0.084 -0.010
H 1.487 -2.465 3.133 -0.206 0.178 -0.315
H -0.149 -2.746 2.482 1.279 0.473 -0.520
H -0.448 1.693 4.108 0.127 -0.136 -0.603
H -0.127 3.021 2.012 1.043 -3.068 -0.421
H 1.786 1.615 -0.747 0.049 0.247 0.611
H 0.615 2.891 -0.266 0.010 -0.522 -0.389
H 1.086 -0.343 -2.085 -0.449 0.216 -0.601
H -0.446 -1.229 -3.583 1.825 -6.179 -3.813
H -2.676 -0.239 -3.974 -0.283 -0.098 0.332
H -3.315 1.700 -2.691 -0.334 0.641 0.225
H -1.676 2.738 -1.053 0.850 -1.554 -0.763

Bond to hydrogen, length, relaxed length, force on H away from its neighbour:
O1–H17 0.997 0.965 -1.408
C2–H18 1.088 1.095 0.123
C2–H19 1.094 1.088 -0.031
C3–H20 1.105 1.093 -0.403
C3–H21 1.141 1.092 -1.435
C6–H22 1.095 1.083 -0.607
C7–H23 1.226 1.080 -3.229
C9–H24 1.101 1.090 -0.185
C9–H25 1.104 1.088 -0.564
C11–H26 1.113 1.083 -0.603
C12–H27 0.939 1.080 7.473
C13–H28 1.086 1.082 -0.029
C14–H29 1.065 1.082 0.513
C15–H30 1.156 1.083 -1.895

**COC(=O)C/C(O)=C\CO**

Energy above the relaxed shape: 3.179 eV

20
positions, forces
C 3.000 0.148 1.552 6.335 6.544 -0.991
O 2.506 0.079 0.325 -2.845 -0.142 -4.005
C 1.178 0.085 0.308 -0.609 0.661 -5.048
O 0.410 0.307 1.148 -1.282 0.216 5.926
C 0.469 0.155 -1.030 -1.592 1.921 -0.126
C -0.759 -0.825 -1.176 4.848 3.116 0.144
O -0.240 -1.938 -1.727 0.356 0.280 0.118
C -1.965 -0.501 -0.825 -2.446 -1.123 0.545
C -2.397 0.773 -0.103 -3.545 -2.971 -1.814
O -2.382 0.619 1.254 -9.223 3.041 -1.398
H 4.127 0.257 1.298 -1.468 -0.400 1.068
H 2.847 -0.695 1.946 -1.152 -6.005 4.334
H 2.776 1.078 2.064 -0.617 -0.358 0.447
H 1.149 -0.047 -1.790 0.910 -0.122 -1.770
H 0.102 1.334 -1.072 1.031 -3.155 -0.102
H -0.957 -2.523 -1.788 -1.302 -1.753 -0.377
H -2.646 -1.365 -0.926 -0.308 0.740 0.154
H -3.465 1.002 -0.421 1.058 -0.508 0.561
H -1.897 1.532 -0.551 2.164 2.717 -0.484
H -1.602 0.397 1.448 9.687 -2.699 2.818

Bond to hydrogen, length, relaxed length, force on H away from its neighbour:
C1–H11 1.160 1.083 -1.697
C1–H12 0.943 1.086 7.366
C1–H13 1.085 1.086 0.031
C5–H14 1.040 1.086 1.913
C5–H15 1.236 1.089 -3.313
O7–H16 0.927 0.960 2.137
C8–H17 1.105 1.084 -0.403
C9–H18 1.138 1.088 -1.252
C9–H19 1.013 1.095 3.317
O10–H20 0.834 0.965 10.435

**C=CCc1nccc(C(C)=O)n1**

Energy above the relaxed shape: 1.430 eV

22
positions, forces
C -0.396 1.789 -3.135 1.138 0.113 -0.212
C -0.057 0.543 -2.831 1.742 0.188 -0.790
C -0.831 -0.297 -1.937 -1.133 -3.325 0.176
C -0.076 -0.763 -0.681 -0.177 -0.309 -1.246
N 0.774 -1.844 -0.874 -1.477 1.910 -0.608
C 1.524 -2.154 0.150 -0.006 1.245 2.959
C 1.354 -1.429 1.393 0.702 -2.468 -1.935
C 0.352 -0.480 1.434 4.034 -0.752 5.713
C 0.228 0.236 2.826 -6.157 2.083 -7.914
C -0.897 1.323 2.739 4.950 1.643 2.034
O 0.789 -0.103 3.742 4.037 -1.934 6.311
N -0.312 -0.064 0.462 -1.999 0.084 -5.090
H 0.270 2.432 -3.697 -0.244 -0.136 -0.200
H -1.263 2.214 -2.711 -0.876 0.487 0.313
H 0.877 0.086 -3.238 -0.813 0.511 0.368
H -1.106 -1.262 -2.526 0.475 1.365 1.043
H -1.782 0.138 -1.651 0.052 0.335 0.156
H 2.258 -2.956 0.088 -0.232 0.114 -0.236
H 1.935 -1.771 2.240 -0.214 0.496 0.135
H -0.859 1.765 3.747 -0.373 0.200 -0.478
H -0.612 2.056 1.971 -0.142 -0.199 0.349
H -1.806 0.969 2.525 -3.290 -1.649 -0.848

Bond to hydrogen, length, relaxed length, force on H away from its neighbour:
C1–H13 1.083 1.079 -0.127
C1–H14 1.055 1.081 1.042
C2–H15 1.117 1.083 -1.023
C3–H16 1.164 1.091 -1.772
C3–H17 1.084 1.088 0.130
C6–H18 1.089 1.081 -0.227
C7–H19 1.083 1.078 -0.166
C10–H20 1.101 1.085 -0.370
C10–H21 1.099 1.089 -0.413
C10–H22 0.999 1.089 3.761

**COCC(=O)/C=C(\O)c1ccc([N+](=O)[O-])cc1**

Energy above the relaxed shape: 11.557 eV

28
positions, forces
C -0.027 4.796 1.063 0.978 1.595 0.477
O 0.160 3.420 0.972 1.111 0.844 0.540
C 1.379 3.160 1.665 -2.239 -2.582 -1.308
C 1.545 1.624 1.416 -1.386 1.109 1.936
O 2.492 1.277 2.042 3.742 -2.099 1.563
C 0.718 0.595 0.738 -12.992 36.599 6.964
C 1.036 -0.372 0.437 8.599 -33.828 -8.854
O 2.025 -1.063 1.080 1.505 1.388 -0.002
C 0.143 -1.304 -0.471 11.373 -7.511 8.995
C 0.321 -2.873 -0.275 -1.767 0.058 0.741
C -0.578 -3.847 -0.831 3.516 3.337 1.621
C -1.516 -3.241 -1.621 -2.718 2.175 -4.517
N -2.325 -4.173 -2.483 3.139 -6.734 4.463
O -2.070 -5.539 -2.249 -0.356 4.954 -0.965
O -3.242 -3.850 -3.095 -2.986 1.984 -2.692
C -1.726 -1.848 -1.987 11.292 -5.502 11.306
C -0.794 -0.852 -1.044 -13.046 4.018 -12.804
H 0.814 5.452 0.527 -1.259 -1.506 1.303
H -0.909 5.001 0.471 -0.540 0.418 0.647
H -0.029 4.991 2.220 -0.484 0.628 -2.245
H 2.190 3.530 1.066 0.636 0.885 0.283
H 1.392 3.456 2.795 -0.040 -0.652 -2.100
H -0.247 1.196 0.319 2.201 -1.877 0.698
H 2.477 -0.296 1.618 -0.509 -1.730 -0.688
H 0.866 -3.365 0.563 0.483 1.396 -0.876
H -0.340 -4.893 -0.656 -0.795 0.320 -0.278
H -2.382 -1.485 -2.482 -8.048 4.032 -6.396
H -0.973 0.197 -1.560 0.592 -1.718 2.190

Bond to hydrogen, length, relaxed length, force on H away from its neighbour:
C1–H18 1.194 1.093 -2.300
C1–H19 1.082 1.085 0.165
C1–H20 1.173 1.094 -2.109
C3–H21 1.074 1.097 0.627
C3–H22 1.168 1.096 -2.197
C6–H23 1.212 1.075 -2.925
O8–H24 1.040 0.996 -1.853
C10–H25 1.114 1.079 -1.039
C11–H26 1.087 1.078 -0.527
C16–H27 0.898 1.078 11.030
C17–H28 1.183 1.080 -2.569

**O=C(/C=C/OC(F)(F)F)OC[N+](=O)[O-]**

Energy above the relaxed shape: 3.330 eV

18
positions, forces
O -0.845 -0.268 1.315 -4.709 -2.769 0.800
C 0.053 0.266 0.810 1.508 -0.406 -0.292
C 0.774 -0.081 -0.340 -2.501 -4.719 -4.851
C 0.267 -1.058 -1.208 1.274 0.237 0.950
O 1.015 -1.527 -2.350 -0.246 3.426 2.503
C 0.425 -2.469 -3.060 -7.316 0.872 9.137
F -0.924 -2.148 -3.331 1.967 -0.214 -0.579
F 1.072 -2.718 -3.994 4.254 -2.658 -7.663
F 0.244 -3.523 -2.153 0.390 -0.215 -1.553
O 0.668 1.186 1.451 0.197 4.178 3.127
C -0.137 1.675 2.621 5.644 3.102 -2.478
N -1.137 2.670 2.256 -1.780 2.817 -2.412
O -1.715 3.328 3.232 2.019 -2.591 -3.930
O -1.210 2.894 0.922 -0.407 -0.489 5.748
H 1.675 0.272 -0.620 2.731 1.701 -0.389
H -0.616 -1.678 -1.013 0.284 0.714 -0.074
H -0.399 0.951 3.249 -1.911 -2.934 2.066
H 0.732 2.218 3.096 -1.400 -0.052 -0.110

Bond to hydrogen, length, relaxed length, force on H away from its neighbour:
C3–H15 1.007 1.078 3.147
C4–H16 1.096 1.081 -0.646
C11–H17 0.994 1.084 3.948
C11–H18 1.129 1.083 -1.148

**C/C(Br)=C/c1ccncc1**

Energy above the relaxed shape: 4.526 eV

18
positions, forces
C -0.255 -2.090 -2.452 6.953 -13.763 -0.605
C -0.477 -1.441 -1.402 -3.963 8.892 8.747
Br -2.425 -0.890 -1.462 0.653 -0.246 0.555
C 0.346 -0.717 -0.613 0.459 -0.439 -0.317
C 0.202 0.300 0.412 0.789 4.050 1.546
C 1.176 1.438 0.563 0.983 -2.590 -2.472
C 1.022 2.410 1.567 0.823 -2.364 -2.611
N 0.082 2.373 2.414 -2.649 -0.662 2.278
C -0.794 1.324 2.319 -2.263 4.098 3.990
C -0.893 0.439 1.375 1.856 -5.914 -4.593
H -0.415 -1.928 -3.361 -2.217 2.091 -7.211
H -0.720 -3.320 -2.203 1.018 3.097 -1.116
H 0.961 -2.409 -2.453 -2.713 0.819 -0.016
H 1.366 -0.932 -0.903 0.368 0.095 0.222
H 2.177 1.537 -0.111 -2.668 -0.504 1.483
H 1.764 3.120 1.647 1.339 1.733 0.196
H -1.654 1.402 3.052 1.298 -0.266 -0.608
H -1.495 -0.523 1.351 -0.069 1.872 0.534

Bond to hydrogen, length, relaxed length, force on H away from its neighbour:
C1–H11 0.937 1.089 7.735
C1–H12 1.338 1.090 -3.408
C1–H13 1.257 1.088 -2.832
C4–H14 1.082 1.085 0.269
C6–H15 1.211 1.081 -3.072
C7–H16 1.030 1.082 2.174
C9–H17 1.133 1.083 -1.397
C10–H18 1.135 1.078 -1.561

**CN(C)[C@H](Cl)CCN**

Energy above the relaxed shape: 3.162 eV

21
positions, forces
C -1.890 0.629 1.163 -1.130 -4.575 1.315
N -0.738 -0.215 1.181 2.193 -1.447 0.015
C -0.200 -0.586 2.570 3.934 6.200 -3.981
C 0.318 0.156 0.262 -3.361 0.038 -0.347
Cl 0.921 1.830 0.723 0.429 0.165 -0.372
C -0.253 0.209 -1.300 0.899 -6.313 6.029
C 0.854 0.115 -2.108 6.387 5.601 -4.083
N 1.827 -0.920 -1.970 -0.633 -5.512 -1.782
H -2.369 0.572 0.239 -0.457 0.599 -1.639
H -2.604 0.100 1.815 -0.110 -0.039 -0.110
H -1.842 1.512 1.632 0.815 3.888 1.032
H 0.774 -1.092 2.436 -0.906 -0.266 0.150
H -0.909 -1.032 3.098 -2.764 -1.939 2.377
H 0.142 0.512 2.967 -0.940 -2.583 0.058
H 1.125 -0.521 0.392 0.733 -0.306 -0.230
H -0.839 0.991 -1.305 -2.814 4.022 -0.896
H -0.775 -0.759 -1.479 -0.554 0.640 0.726
H 0.600 0.326 -3.143 -0.280 -0.253 -0.472
H 1.530 1.109 -1.882 -1.403 -1.891 -0.445
H 1.439 -1.895 -2.526 1.115 3.259 2.146
H 2.719 -0.809 -2.489 -1.157 0.713 0.511

Bond to hydrogen, length, relaxed length, force on H away from its neighbour:
C1–H9 1.042 1.087 1.630
C1–H10 1.102 1.088 0.025
C1–H11 1.001 1.095 3.952
C3–H12 1.106 1.088 -0.695
C3–H13 0.990 1.088 4.120
C3–H14 1.217 1.095 -2.576
C4–H15 1.061 1.084 0.724
C6–H16 0.977 1.088 4.911
C6–H17 1.114 1.094 -0.413
C7–H18 1.086 1.093 0.466
C7–H19 1.223 1.089 -2.394
N8–H20 1.188 1.011 -4.045
N8–H21 1.038 1.010 -1.174

**C=CC[C@H](O)[C@H](O)C1CCC1**

Energy above the relaxed shape: 0.279 eV

27
positions, forces
C -1.024 -1.417 3.502 0.899 -0.979 -0.831
C -0.359 -1.911 2.448 0.225 0.130 -0.261
C -0.312 -1.285 1.077 -2.289 -0.536 0.212
C 0.971 -0.630 0.799 2.447 -0.282 -0.827
O 1.229 0.462 1.655 -0.184 -0.046 0.952
C 1.177 -0.092 -0.632 -0.980 -0.873 0.033
O 2.477 0.413 -0.771 0.655 1.097 1.415
C 0.155 0.961 -1.028 0.004 -0.558 0.138
C 0.340 1.543 -2.417 -0.211 0.498 -0.621
C -1.200 1.563 -2.603 0.893 -1.015 0.921
C -1.289 0.549 -1.425 0.638 -0.852 -0.963
H -0.945 -1.909 4.451 -0.171 0.015 0.336
H -1.641 -0.571 3.367 -0.569 0.822 0.152
H 0.256 -2.794 2.536 0.093 -0.181 0.330
H -1.129 -0.556 1.046 0.135 0.055 -0.200
H -0.534 -2.038 0.294 0.210 0.275 0.416
H 1.789 -1.392 0.930 -0.481 0.488 -0.038
H 1.107 0.134 2.565 0.104 0.360 -0.533
H 1.099 -0.970 -1.323 0.050 0.683 0.392
H 2.626 1.004 0.024 -0.235 -1.006 -1.351
H 0.140 1.740 -0.274 -0.039 0.198 0.181
H 0.794 0.834 -3.094 0.186 -0.299 -0.101
H 0.880 2.483 -2.512 -0.064 0.003 0.035
H -1.593 2.482 -2.290 -0.661 1.429 0.200
H -1.599 1.259 -3.543 -0.302 -0.121 -0.633
H -2.064 0.636 -0.686 -0.390 0.146 0.187
H -1.303 -0.481 -1.852 0.033 0.552 0.463

Bond to hydrogen, length, relaxed length, force on H away from its neighbour:
C1–H12 1.072 1.081 0.278
C1–H13 1.056 1.083 0.972
C2–H14 1.080 1.084 0.228
C3–H15 1.095 1.090 -0.058
C3–H16 1.109 1.093 -0.523
C4–H17 1.126 1.096 -0.684
O5–H18 0.975 0.961 -0.632
C6–H19 1.120 1.094 -0.781
O7–H20 1.002 0.962 -1.701
C8–H21 1.084 1.091 0.269
C9–H22 1.080 1.090 0.338
C9–H23 1.088 1.086 -0.032
C10–H24 1.047 1.088 1.562
C10–H25 1.065 1.087 0.706
C11–H26 1.074 1.088 0.422
C11–H27 1.115 1.092 -0.688